Isomers, computed (isolated molecules, 298.15 K)

C8H15FO2Si (±0.9 kJ/mol)

| isomer | ΔH relative to the lowest isomer listed (kJ/mol) |
| --- | --- |
| C[Si](C)(C)C(=O)/C=C/[C@@H](O)CF | 0.0 |
| C[Si](C)(C)C(=O)/C=C\[C@@H](O)CF | 1.8 |

C9H13N (±1.9 kJ/mol)

| isomer | ΔH relative to the lowest isomer listed (kJ/mol) |
| --- | --- |
| CC(C)c1cccc(N)c1 | 0.0 |
| CC(C)c1ccc(N)cc1 | 2.2 |
| CC(C)c1ccccc1N | 3.6 |
| Cc1cncc(C(C)C)c1 | 19.1 |
| CCc1ccc(CN)cc1 | 27.4 |
| CCc1ccccc1CN | 30.7 |
| Cc1ccc(N(C)C)cc1 | 63.7 |
| Cc1ccccc1N(C)C | 66.7 |

C7H9N3O (±2 kJ/mol)

| isomer | ΔH relative to the lowest isomer listed (kJ/mol) |
| --- | --- |
| CC(=O)Nc1ccncc1N | 0.0 |
| C=Cc1c[nH]c(NC(C)=O)n1 | 20.0 |
| C=Cc1nc(NC(C)=O)c[nH]1 | 32.3 |
| NC(=O)c1c[nH]c(C2CC2)n1 | 43.2 |
| NC(=O)c1nc(C2CC2)c[nH]1 | 46.3 |

C10H16O (±0.9 kJ/mol)

| isomer | ΔH relative to the lowest isomer listed (kJ/mol) |
| --- | --- |
| C=C(/C=C/C1CCC1)COC | 0.0 |
| C=C(/C=C\C1CCC1)COC | 9.1 |

C5H3NO3 (±1.7 kJ/mol)

| isomer | ΔH relative to the lowest isomer listed (kJ/mol) |
| --- | --- |
| N#CCC(=C=O)C(=O)O | 0.0 |
| O=Cc1coc(C=O)n1 | 61.0 |
| O=Cc1cc(C=O)on1 | 163.2 |

C16H22O (±3 kJ/mol)

| isomer | ΔH relative to the lowest isomer listed (kJ/mol) |
| --- | --- |
| Cc1ccc([C@@H]2CC[C@H](C(C)(C)C)C2=O)cc1 | 0.0 |
| CC(C)[C@@H]1C[C@H](Cc2ccccc2)CCC1=O | 0.1 |
| CC(C)[C@@H]1CCC(=O)[C@H](Cc2ccccc2)C1 | 1.5 |
| CC(C)(C)[C@@H]1C[C@H](c2ccccc2)CCC1=O | 2.5 |
| CC(C)(C)c1ccc2cc(C(C)(C)C)oc2c1 | 5.9 |
| CC(C)(C)[C@@H]1CCC(=O)[C@H](c2ccccc2)C1 | 6.6 |
| CC(C)(C)C/C=C/C(=O)CCc1ccccc1 | 56.7 |
| CC(C)(C)CC(=O)/C=C/CCc1ccccc1 | 63.0 |

C8H15BrO2 (±2 kJ/mol)

| isomer | ΔH relative to the lowest isomer listed (kJ/mol) |
| --- | --- |
| CO[C@@H]1C[C@@H](CO)CC[C@H]1Br | 0.0 |
| OCC[C@@H]1COCC[C@H](Br)C1 | 23.6 |

C12H12O2 (±1 kJ/mol)

| isomer | ΔH relative to the lowest isomer listed (kJ/mol) |
| --- | --- |
| C#C/C=C(\O)Cc1ccc(OC)cc1 | 0.0 |
| C#C/C=C(/O)Cc1ccc(OC)cc1 | 12.0 |